## Computed electron affinities of radicals (isolated molecules, 298.15 K, from a machine-learned potential, ±2 kJ/mol)

radical: anion, electron affinity (kJ/mol)
CS(=O)(=O)[CH]C(O)COO: CS(=O)(=O)[CH-]C(O)COO, 241.1
CS(=O)(=O)CC(O)CO[O]: CS(=O)(=O)CC(O)CO[O-], 244.8
[CH2]S(=O)(=O)CC(O)COO: [CH2-]S(=O)(=O)CC(O)COO, 258.2
CS(=O)(=O)CC([O])COO: CS(=O)(=O)CC([O-])COO, 301.5